# Bond strengths of NC=CCS (computed, gas phase, 298.15 K, ±1.7 kJ/mol)

bond: radicals formed | bond dissociation enthalpy (kJ/mol)
C-H: NC=[C]CS + hydrogen atom, [H] | 463.6
C-H: N[C]=CCS + hydrogen atom, [H] | 449.5
C-N: amino radical, [NH2] + [CH]=CCS | 430.7
C-C: [CH]=CN + [CH2]S | 405.0
N-H: [NH]C=CCS + hydrogen atom, [H] | 367.3
S-H: NC=CC[S] + hydrogen atom, [H] | 359.3
C-H: NC=C[CH]S + hydrogen atom, [H] | 343.8
C-S: [CH2]C=CN + sulfanyl radical, [SH] | 243.6